Conformers (calculated, isolated molecules, atoms numbered as in the SMILES, hydrogens last, machine-learned potential, ±0.1 kcal/mol):

Nc1ccc([C@@H]2COC(=O)[C@H]2OC(F)(F)F)cc1

| conformer | shape | relative energy (kcal/mol) |
| --- | --- | --- |
| 1 | H19-N1-C2-C3 -156°; C4-C5-C6-C7 -121°; C9-C11-O12-C13 -113°; C11-O12-C13-F14 179° | 0.00 |
| 2 | H19-N1-C2-C3 158°; C4-C5-C6-C7 -153°; C9-C11-O12-C13 -148°; C11-O12-C13-F14 64° | 0.70 |
| 3 | H19-N1-C2-C3 -158°; C4-C5-C6-C7 58°; C9-C11-O12-C13 76°; C11-O12-C13-F14 -42° | 1.84 |

O=C(O)[C@@H]1C(=O)OC[C@@H]1C(F)F

| conformer | shape | relative energy (kcal/mol) |
| --- | --- | --- |
| 1 | O1-C2-O3-H13 -174°; O1-C2-C4-C5 156°; C8-C9-C10-F11 57°; hydrogen bond O3-H···O6 1.79 Å | 0.00 |
| 2 | O1-C2-O3-H13 -2°; O1-C2-C4-C5 80°; C8-C9-C10-F11 66° | 2.17 |
| 3 | O1-C2-O3-H13 -169°; O1-C2-C4-C5 127°; C8-C9-C10-F11 63°; hydrogen bond O3-H···O6 2.04 Å | 3.73 |
| 4 | O1-C2-O3-H13 -5°; O1-C2-C4-C5 102°; C8-C9-C10-F11 61° | 3.84 |
| 5 | O1-C2-O3-H13 -1°; O1-C2-C4-C5 -151°; C8-C9-C10-F11 -51° | 4.09 |